Calculated reaction enthalpies from bond strengths (gas phase, 298.15 K, bond dissociation enthalpies in kJ/mol, ±2 kJ/mol):

CC(C)C1CC(CN)CCC1=O + chlorine (ClCl) → CC(C)C1CC(C(N)Cl)CCC1=O + hydrogen chloride (Cl): ΔH -148 kJ/mol
  broken: C-H in CC(C)C1CC(CN)CCC1=O 387, Cl-Cl in chlorine (ClCl) 242
  formed: C-Cl in CC(C)C1CC(C(N)Cl)CCC1=O 346, H-Cl in hydrogen chloride (Cl) 431